Bonds broken and formed (calculated, gas phase, 298.15 K, bond dissociation enthalpies in kJ/mol, machine-learned potential, ±1.8 kJ/mol)

COCSCO + methane, C -> methanol, CO + COCSC; broken O-C in COCSCO 375, C-H in methane, C 438; formed O-C in methanol, CO 384, C-H in COCSC 396; ΔH 813 - 780 = 33 kJ/mol

Oc1nn[nH]n1 + hydrogen sulfide, S -> Sc1nn[nH]n1 + water, O; broken C-O in Oc1nn[nH]n1 510, S-H in hydrogen sulfide, S 380; formed C-S in Sc1nn[nH]n1 401, O-H in water, O 496; ΔH 890 - 897 = -7 kJ/mol